Computed forces (±0.2 kcal/mol/Å), one bond to hydrogen stretched or pressed. Atoms in the order of the SMILES, hydrogens last

molecule                            bond     relaxed length (Å)  length (Å)  force on H, away from its neighbour (kcal/mol/Å)  energy above the relaxed shape (kcal/mol)
O=CCCC(=O)Oc1ccccc1                 C4–H18   1.091               1.419       -102.8                                            22.8
CS(=O)(=O)COB(O)O                   C1–H10   1.086               0.955       150.1                                             8.6
C=C[C@@H](N/C=C/C(=O)O)c1ccc(C)cc1  C14–H29  1.089               1.001       86.2                                              3.5
Cc1ccc(CO/C=C\C2CCC2)cc1            C13–H31  1.088               1.414       -102.2                                            22.7
O=[N+]([O-])C/C(O)=C\[C@@H]1CO1     C8–H15   1.085               1.411       -102.8                                            22.9
C/N=C(\CCF)OC                       C4–H13   1.088               1.196       -62.0                                             3.7
NC(=O)[C@@H](O)[C@H](O)C=O          O5–H13   0.967               0.890       113.6                                             4.0